Reaction thermochemistry (calculated, isolated molecules, 298.15 K, from a machine-learned potential, ±0.7 kcal/mol)

reaction	type	ΔH (kcal/mol)	ΔG (kcal/mol)
CC(C)C1CC(=O)N(CN)C1 + methane (C) → ethane (CC) + CCC1CC(=O)N(CN)C1	exchange of groups with methane	4.5	3.2
CCNC(=O)Cc1ccc(F)cc1 + chlorine (ClCl) → O=C(Cc1ccc(F)cc1)NCCCl + hydrogen chloride (Cl)	chlorination of a saturated carbon	-29.5	-28.4
N=C(O)Cc1ccc([N+](=O)[O-])cc1 + methane (C) → CCc1ccc([N+](=O)[O-])cc1 + N=CO	exchange of groups with methane	7.6	5.5
N#CNC(=S)N[N+](=O)[O-] + water (O) → NC(=O)NC(=S)N[N+](=O)[O-]	addition of water to the C≡N bond	-35.9	-24.4
COC(=O)c1ccc(CN)[nH]1 + chlorine (ClCl) → COC(=O)c1cc(Cl)c(CN)[nH]1 + hydrogen chloride (Cl)	chlorination of the aromatic ring	-27.8	-27.4